# Bond lengths and angles, calculated (isolated molecules, atoms numbered as in the SMILES, hydrogens last)

## Nc1ccc([C@@H]2CC[C@@H]2C(F)F)cc1

| bond | length (Å) |
| --- | --- |
| N1-C2 | 1.397 |
| C2:C3 | 1.394 |
| C3:C4 | 1.391 |
| C4:C5 | 1.394 |
| C5-C6 | 1.506 |
| C6-C7 | 1.549 |
| C7-C8 | 1.544 |
| C8-C9 | 1.540 |
| C9-C10 | 1.495 |
| C10-F11 | 1.364 |
| C10-F12 | 1.364 |
| C5:C13 | 1.398 |
| C13:C14 | 1.386 |
| C14:C2 | 1.397 |
| C9-C6 | 1.565 |

| angle | value (degrees) |
| --- | --- |
| N1-C2-C3 | 120.9 |
| N1-C2-C14 | 120.6 |
| C3-C2-C14 | 118.4 |
| C2-C3-C4 | 120.7 |
| C3-C4-C5 | 121.5 |
| C4-C5-C6 | 123.6 |
| C4-C5-C13 | 117.3 |
| C6-C5-C13 | 119.0 |
| C5-C6-C7 | 116.3 |
| C5-C6-C9 | 114.3 |
| C7-C6-C9 | 87.0 |
| C6-C7-C8 | 89.3 |
| C7-C8-C9 | 88.0 |
| C8-C9-C10 | 118.0 |

## Nc1ccc([C@@H]2CC[C@H]2[C@@H]2CO2)cc1

| bond | length (Å) |
| --- | --- |
| N1-C2 | 1.399 |
| C2:C3 | 1.397 |
| C3:C4 | 1.387 |
| C4:C5 | 1.396 |
| C5-C6 | 1.496 |
| C6-C7 | 1.550 |
| C7-C8 | 1.543 |
| C8-C9 | 1.546 |
| C9-C10 | 1.494 |
| C10-C11 | 1.461 |
| C11-O12 | 1.433 |
| C5:C13 | 1.394 |
| C13:C14 | 1.389 |
| C14:C2 | 1.394 |
| C9-C6 | 1.551 |
| O12-C10 | 1.431 |

| angle | value (degrees) |
| --- | --- |
| N1-C2-C3 | 120.6 |
| N1-C2-C14 | 120.8 |
| C3-C2-C14 | 118.5 |
| C2-C3-C4 | 120.5 |
| C3-C4-C5 | 121.5 |
| C4-C5-C6 | 121.6 |
| C4-C5-C13 | 117.4 |
| C6-C5-C13 | 121.0 |
| C5-C6-C7 | 120.5 |
| C5-C6-C9 | 120.0 |
| C7-C6-C9 | 87.5 |
| C6-C7-C8 | 88.5 |
| C7-C8-C9 | 87.9 |
| C8-C9-C10 | 118.6 |

## Nc1ccc([C@@H]2CC[C@@H]2Cc2ccccc2)cc1

| bond | length (Å) |
| --- | --- |
| N1-C2 | 1.400 |
| C2:C3 | 1.392 |
| C3:C4 | 1.392 |
| C4:C5 | 1.391 |
| C5-C6 | 1.499 |
| C6-C7 | 1.543 |
| C7-C8 | 1.544 |
| C8-C9 | 1.547 |
| C9-C10 | 1.525 |
| C10-C11 | 1.508 |
| C11:C12 | 1.393 |
| C12:C13 | 1.391 |
| C13:C14 | 1.390 |
| C14:C15 | 1.391 |
| C15:C16 | 1.390 |
| C5:C17 | 1.398 |
| C17:C18 | 1.384 |
| C18:C2 | 1.398 |
| C9-C6 | 1.566 |
| C16:C11 | 1.396 |

| angle | value (degrees) |
| --- | --- |
| N1-C2-C3 | 120.9 |
| N1-C2-C18 | 120.5 |
| C3-C2-C18 | 118.5 |
| C2-C3-C4 | 120.5 |
| C3-C4-C5 | 121.4 |
| C4-C5-C6 | 123.1 |
| C4-C5-C17 | 117.5 |
| C6-C5-C17 | 119.3 |
| C5-C6-C7 | 121.8 |
| C5-C6-C9 | 119.9 |
| C7-C6-C9 | 88.2 |
| C6-C7-C8 | 88.5 |
| C7-C8-C9 | 88.9 |
| C8-C9-C10 | 112.6 |

## Nc1ccc([C@@H]2CC[C@H]2Cc2ccccc2)cc1

| bond | length (Å) |
| --- | --- |
| N1-C2 | 1.401 |
| C2:C3 | 1.394 |
| C3:C4 | 1.389 |
| C4:C5 | 1.394 |
| C5-C6 | 1.497 |
| C6-C7 | 1.549 |
| C7-C8 | 1.544 |
| C8-C9 | 1.543 |
| C9-C10 | 1.520 |
| C10-C11 | 1.506 |
| C11:C12 | 1.397 |
| C12:C13 | 1.388 |
| C13:C14 | 1.392 |
| C14:C15 | 1.389 |
| C15:C16 | 1.392 |
| C5:C17 | 1.396 |
| C17:C18 | 1.388 |
| C18:C2 | 1.396 |
| C9-C6 | 1.553 |
| C16:C11 | 1.393 |

| angle | value (degrees) |
| --- | --- |
| N1-C2-C3 | 120.8 |
| N1-C2-C18 | 120.6 |
| C3-C2-C18 | 118.5 |
| C2-C3-C4 | 120.4 |
| C3-C4-C5 | 121.7 |
| C4-C5-C6 | 121.0 |
| C4-C5-C17 | 117.4 |
| C6-C5-C17 | 121.5 |
| C5-C6-C7 | 121.2 |
| C5-C6-C9 | 118.9 |
| C7-C6-C9 | 87.6 |
| C6-C7-C8 | 88.6 |
| C7-C8-C9 | 88.1 |
| C8-C9-C10 | 119.9 |

## Nc1ccc([C@@H]2CC[C@H]2O)cc1

| bond | length (Å) |
| --- | --- |
| N1-C2 | 1.399 |
| C2:C3 | 1.396 |
| C3:C4 | 1.387 |
| C4:C5 | 1.397 |
| C5-C6 | 1.494 |
| C6-C7 | 1.550 |
| C7-C8 | 1.546 |
| C8-C9 | 1.528 |
| C9-O10 | 1.406 |
| C5:C11 | 1.394 |
| C11:C12 | 1.389 |
| C12:C2 | 1.394 |
| C9-C6 | 1.548 |

| angle | value (degrees) |
| --- | --- |
| N1-C2-C3 | 120.6 |
| N1-C2-C12 | 120.8 |
| C3-C2-C12 | 118.5 |
| C2-C3-C4 | 120.5 |
| C3-C4-C5 | 121.5 |
| C4-C5-C6 | 121.4 |
| C4-C5-C11 | 117.4 |
| C6-C5-C11 | 121.2 |
| C5-C6-C7 | 121.5 |
| C5-C6-C9 | 119.7 |
| C7-C6-C9 | 86.6 |
| C6-C7-C8 | 88.3 |
| C7-C8-C9 | 87.5 |
| C8-C9-O10 | 115.4 |

## Nc1ccc([C@@H]2CC[C@H]2Oc2ccccc2)cc1

| bond | length (Å) |
| --- | --- |
| N1-C2 | 1.398 |
| C2:C3 | 1.396 |
| C3:C4 | 1.388 |
| C4:C5 | 1.396 |
| C5-C6 | 1.494 |
| C6-C7 | 1.551 |
| C7-C8 | 1.543 |
| C8-C9 | 1.528 |
| C9-O10 | 1.408 |
| O10-C11 | 1.364 |
| C11:C12 | 1.396 |
| C12:C13 | 1.385 |
| C13:C14 | 1.394 |
| C14:C15 | 1.387 |
| C15:C16 | 1.395 |
| C5:C17 | 1.394 |
| C17:C18 | 1.388 |
| C18:C2 | 1.395 |
| C9-C6 | 1.555 |
| C16:C11 | 1.392 |

| angle | value (degrees) |
| --- | --- |
| N1-C2-C3 | 120.6 |
| N1-C2-C18 | 120.8 |
| C3-C2-C18 | 118.5 |
| C2-C3-C4 | 120.5 |
| C3-C4-C5 | 121.5 |
| C4-C5-C6 | 121.4 |
| C4-C5-C17 | 117.5 |
| C6-C5-C17 | 121.1 |
| C5-C6-C7 | 120.2 |
| C5-C6-C9 | 120.7 |
| C7-C6-C9 | 86.7 |
| C6-C7-C8 | 88.7 |
| C7-C8-C9 | 87.9 |
| C8-C9-O10 | 113.0 |